Geometry (computed, isolated molecules, Å, at the energy minimum)

38
C12H15N5O3S3
H 0.0157 -5.0972 -3.7346
C 1.5987 1.5047 1.1620
S 1.9628 -0.0431 3.5067
H 1.2983 -2.8117 0.2321
C -3.1913 2.1555 -0.4918
H -3.6852 1.2487 -0.8331
C 0.1160 -2.9096 -1.9135
N 0.1168 -1.8288 -1.2454
O -0.2760 0.8084 2.3964
H 2.2231 -0.8986 0.9991
H -2.2957 -0.1098 0.2686
N -1.6503 0.6041 0.5531
O 3.0829 2.9754 3.1415
S -1.3397 -3.9557 -5.4270
H 1.3082 2.4993 0.8358
C -0.5358 -3.0302 -3.2148
H 2.6784 1.4040 1.1211
C 0.8790 0.4596 0.3257
H -0.0361 2.7131 3.8521
C -0.4206 0.1562 1.1501
H 0.6077 -3.8183 -1.5491
N -1.2505 -1.9935 -3.7713
H 0.5841 0.8301 -0.6511
C 0.7735 -1.8718 0.0386
C -1.8513 1.8904 0.1464
C -1.7212 -2.3488 -4.9258
H 3.0618 0.7038 3.6775
H 3.6559 3.6910 3.4252
N 1.6665 -0.7579 0.1615
H -3.0461 2.8329 -1.3280
C 1.0465 1.2745 2.5726
C 0.9364 2.5017 3.4285
H -3.8279 2.6503 0.2399
O -1.0226 2.7673 0.3108
S -0.5156 -1.6584 1.3454
N 1.8515 3.3382 3.7189
H -2.3164 -1.7042 -5.5536
C -0.4817 -4.1716 -3.9704

Structure: CC(=O)N[C@]12O[C@](S)(/C=N\O)C[C@H]1N[C@H](/N=C/c1cscn1)S2

25
C8H13NO2S
H -0.9309 1.1248 -1.6201
H -2.2391 -0.4516 3.3093
H -2.6441 0.9233 2.2667
H 1.0010 -2.9484 0.2833
C -2.4674 -0.1498 2.2884
H 0.3787 1.3655 -2.7901
H -0.4657 -1.6722 -1.0400
H 2.4368 -2.4067 -0.6184
N -0.5500 0.4343 0.9300
C 0.8705 0.0216 -1.1326
C 0.7320 2.3310 -0.8572
H -0.7287 1.3395 1.3325
H -3.3669 -0.6735 1.9776
H 0.8237 -1.8387 -2.2450
C 0.7963 0.3790 0.3444
C -1.3235 -0.5897 1.4037
S 1.8668 -0.8545 1.1250
C 1.4857 -2.1001 -0.1882
C 0.5749 -1.4509 -1.2580
C 0.1476 1.2067 -1.7396
H 1.5839 2.8151 -1.3302
O 1.2276 1.7150 0.3683
H -0.0046 3.0893 -0.5944
H 1.9326 0.1542 -1.3623
O -1.1373 -1.7632 1.1468

Structure: CC(=O)N[C@]12OCC[C@@H]1CCS2

41
C13H20N4O3S
H -2.6958 0.7736 -1.4600
N 2.4254 -0.8996 1.3223
H 1.9847 -2.6492 0.1787
H 2.6208 -0.4165 -0.7424
H -3.6554 0.3490 3.1094
H 0.9050 2.9367 2.5279
H 2.8937 0.8909 0.3898
H 3.4062 -1.0756 1.4925
C 2.2693 0.0181 0.2035
H 1.1762 -1.0356 -1.9262
N -3.0964 2.0240 1.9306
C -1.6472 0.4946 -1.5229
C 1.0336 2.5798 1.5078
H 0.5583 3.3024 0.8487
H -1.7989 -3.7595 -2.4297
C -0.1508 -2.4867 -2.1474
C 0.8066 0.4754 0.0357
H -0.8125 2.1901 -2.5113
C 1.7281 -2.1563 1.1233
H 1.2552 2.3191 -1.0018
C -0.0925 -0.7619 -0.2570
C -1.0635 1.3415 1.6717
O 0.4008 -2.8419 -3.1732
H 1.1821 0.9299 -2.0437
C -1.3816 -3.1684 -1.6213
H -1.1456 2.4475 -0.8049
H 1.9533 -2.8308 1.9467
S -0.0635 -1.9191 1.1696
H 2.1000 2.5533 1.2948
C -0.7571 1.7308 -1.5232
N 0.3794 -1.4216 -1.4499
N -1.8495 2.3203 1.3670
O -1.4325 -0.3521 -0.3800
C 0.3964 1.1921 1.3730
H -1.4958 -0.0940 -2.4306
H -1.1041 -3.8227 -0.7971
O -1.6808 0.4146 2.4488
C 0.6969 1.4016 -1.1863
H -2.1075 -2.4556 -1.2402
H 0.7912 0.5553 2.1631
C -2.9321 0.9065 2.5441

Structure: CC(=O)N[C@]12OCCC[C@]1([C@@H](C)c1nnco1)CNCS2